# Computed bond lengths and angles (isolated molecules, atoms numbered as in the SMILES, hydrogens last)

## CC#CC[C@H](Cl)C(=O)O

bond: length (Å)
- C1-C2: 1.459
- C2#C3: 1.206
- C3-C4: 1.462
- C4-C5: 1.525
- C5-Cl6: 1.786
- C5-C7: 1.515
- C7=O8: 1.200
- C7-O9: 1.343
- C1-H10: 1.088
- C1-H11: 1.088
- C1-H12: 1.088
- C4-H13: 1.089
- C4-H14: 1.089
- C5-H15: 1.085
- O9-H16: 0.965

angle: value (degrees)
- C1-C2-C3: 179.4
- C2-C3-C4: 176.2
- C3-C4-C5: 110.0
- C4-C5-Cl6: 109.9
- C4-C5-C7: 113.0
- Cl6-C5-C7: 108.2
- C5-C7-O8: 124.1
- C5-C7-O9: 112.1
- O8-C7-O9: 123.9

## CC#CC[C@H](Cl)c1cccs1

bond: length (Å)
- C1-C2: 1.460
- C2#C3: 1.206
- C3-C4: 1.461
- C4-C5: 1.530
- C5-Cl6: 1.805
- C5-C7: 1.487
- C7:C8: 1.367
- C8:C9: 1.421
- C9:C10: 1.365
- C10:S11: 1.711
- S11:C7: 1.720
- C1-H12: 1.088
- C1-H13: 1.088
- C1-H14: 1.088
- C4-H15: 1.091
- C4-H16: 1.089
- C5-H17: 1.087
- C8-H18: 1.080
- C9-H19: 1.079
- C10-H20: 1.077

angle: value (degrees)
- C1-C2-C3: 179.2
- C2-C3-C4: 177.4
- C3-C4-C5: 110.7
- C4-C5-Cl6: 107.9
- C4-C5-C7: 114.0
- Cl6-C5-C7: 110.8
- C5-C7-C8: 126.6
- C5-C7-S11: 122.2
- C8-C7-S11: 111.1
- C7-C8-C9: 112.9
- C8-C9-C10: 112.2
- C9-C10-S11: 111.9
- C10-S11-C7: 91.9